Calculated interaction energies of O=C(O)CCS and Fc1ccccc1 (fluorobenzene), C···C (isolated molecules, molecules kept rigid in the shapes that they have in contact, zero with the same shapes far apart, machine-learned potential, ±0.4 kJ/mol)

| distance (Å) | interaction energy (kJ/mol) |
| --- | --- |
| 2.97 | -10.2 |
| 3.17 | -20.3 |
| 3.37 | -22.6 |
| 3.57 | -21.3 |
| 3.77 | -18.7 |
| 4.07 | -14.5 |
| 4.37 | -10.8 |
| 4.87 | -6.6 |
| 5.37 | -4.1 |
| 6.37 | -1.7 |
| 7.37 | -0.9 |
| 9.37 | -0.3 |